Geometry, calculated (isolated molecules, Å, at the energy minimum)

33
C17H11N5
H -0.75 2.28 4.45
H -3.23 2.43 -0.49
C 1.63 -2.08 -1.85
H -0.83 -3.59 -3.34
N -0.53 1.31 2.08
C -2.47 2.13 0.22
H -1.38 0.87 -1.14
N 3.04 -0.63 -0.53
C 2.51 -3.98 -3.03
C -2.50 3.50 4.21
N 0.57 0.01 0.54
H 5.06 -1.06 -0.51
C -1.53 2.63 3.79
C -3.51 3.51 2.01
H -2.51 3.85 5.23
C 0.18 -3.39 -3.02
C -0.51 0.91 0.83
C -1.47 1.27 -0.15
C 1.87 -0.97 -0.99
H 4.89 -3.06 -1.98
C 4.01 -2.48 -1.71
C -2.51 2.62 1.55
C 1.23 -4.25 -3.44
C -1.51 2.17 2.45
N 0.35 -2.34 -2.25
H -4.27 3.84 1.32
C -3.50 3.94 3.31
C 4.11 -1.39 -0.90
C 2.74 -2.86 -2.21
N 0.76 -0.12 -0.68
H -4.26 4.63 3.66
H 1.00 -5.09 -4.07
H 3.34 -4.61 -3.33
SMILES: c1ccc2nc(/N=N/c3nccc4cccnc34)ccc2c1

34
C14H17N3
H 2.85 -3.26 -2.23
H 0.40 -2.07 0.95
H 2.75 -0.97 -1.68
H -1.81 3.33 -1.86
H 4.14 -1.38 -0.65
C -2.60 0.75 1.86
C -1.76 1.26 0.85
C 3.09 -1.60 -0.84
C 1.01 -1.98 0.05
H 2.20 1.32 -0.89
H -4.55 0.72 2.70
C 1.41 -3.33 -0.55
C -1.43 2.65 -1.11
N 2.29 -1.36 0.35
N 1.64 0.96 -0.15
H -2.17 0.07 2.58
C -4.46 2.01 0.97
C 2.23 0.01 0.79
H 1.47 -4.09 0.22
C -2.30 2.16 -0.10
H 0.44 -1.39 -0.68
H 0.69 -3.66 -1.30
C -3.92 1.12 1.92
C 0.33 1.34 -0.12
H 3.56 -3.70 -0.68
H 0.56 2.61 -1.88
C -3.66 2.52 -0.02
H -4.07 3.20 -0.76
H 1.65 0.07 1.70
C 2.81 -3.07 -1.16
H 3.25 0.34 0.99
H -5.51 2.29 1.03
C -0.13 2.25 -1.12
N -0.45 0.87 0.83
SMILES: c1ccc2nc(NCN3CCCC3)ccc2c1

28
C12H11N5
N 4.38 0.73 1.26
H -4.13 1.85 -1.14
C -1.68 0.60 1.59
C -2.43 0.70 -0.55
N 0.21 -0.79 2.15
H 4.14 1.34 -0.65
H 1.17 -2.21 1.01
H 3.92 -0.31 3.01
C -0.63 -0.30 1.19
C -3.35 1.18 -1.49
N 3.75 0.78 0.08
C -3.25 0.81 -2.81
H 1.79 -2.02 2.65
C 1.44 -1.48 1.77
C -1.31 -0.55 -2.31
H -2.16 -0.36 -4.25
C -1.40 -0.18 -0.95
H 0.25 -0.25 3.00
H -0.52 -1.23 -2.60
N -0.48 -0.67 -0.06
C 3.63 -0.09 1.99
C -2.23 -0.07 -3.22
H -3.96 1.18 -3.54
H 2.02 -0.05 -0.84
H -1.76 0.88 2.64
N -2.55 1.08 0.77
C 2.64 0.02 0.03
C 2.52 -0.57 1.28
SMILES: c1ccc2nc(NCc3cn[nH]c3)cnc2c1

34
C16H13N3O2
H -1.97 -5.82 1.23
C 2.26 3.87 0.77
H -2.19 -3.39 1.66
C -0.68 -2.84 0.24
H 1.09 -5.05 -1.67
N 2.79 4.45 -0.31
H -0.33 -6.65 -0.44
C -1.15 1.05 1.10
C 0.88 -1.02 -1.11
H -2.15 0.73 0.81
C 0.25 -3.31 -0.71
H 2.90 3.72 1.63
H 1.45 -0.24 -1.59
C -1.08 2.55 1.19
H -1.89 4.11 -0.12
C 0.37 -4.70 -0.94
C 2.00 4.64 -1.36
C -1.48 -3.77 0.94
C 1.04 -2.34 -1.39
C 0.20 3.74 -0.40
O 0.23 2.91 1.74
H -1.82 2.89 1.91
H -0.90 0.58 2.05
H -1.54 2.59 -0.95
H 1.77 -2.67 -2.12
C -0.10 -0.67 -0.13
N -0.84 -1.51 0.52
C -0.42 -5.59 -0.25
H 2.45 5.11 -2.23
N 0.70 4.31 -1.47
C 0.94 3.50 0.75
C -1.35 -5.12 0.69
O -0.21 0.66 0.10
C -1.21 3.27 -0.17
SMILES: c1ccc2nc(OC[C@@H]3Cc4ncncc4O3)ccc2c1

36
C14H16N4OS
C -0.72 -0.26 4.24
H 0.77 0.67 -5.35
C -1.02 -1.06 5.36
H 2.31 1.48 -0.76
N -0.05 2.31 -1.65
C 0.19 1.38 -0.55
C 1.54 0.71 -0.74
S 0.15 2.43 0.94
C -0.99 -3.00 3.91
H -1.13 -0.59 6.32
H 0.77 -0.85 -1.99
C 1.20 0.85 -3.24
C -1.15 -2.42 5.19
N -0.59 1.09 4.42
C -0.71 -2.23 2.81
C -0.19 1.24 2.17
H -0.58 -2.65 1.83
O -1.13 0.80 -3.13
H -0.91 -1.17 -3.62
N -0.33 1.83 3.40
H -0.92 2.80 -1.52
H 2.48 -0.55 -2.22
H 1.73 0.04 0.10
C -0.77 -0.20 -4.08
H 2.05 1.48 -3.47
H -1.10 -4.07 3.80
C -0.03 1.71 -2.95
C 0.70 0.06 -4.44
H -1.37 -3.05 6.04
H 1.26 -0.86 -4.61
N -0.29 -0.04 1.90
H -1.42 -0.13 -4.95
H -0.59 0.63 -0.43
H -0.11 2.51 -3.68
C -0.57 -0.83 2.97
C 1.52 -0.06 -2.05
SMILES: c1ccc2nc(S[C@@H]3CC[C@H]4CCO[C@H]4N3)nnc2c1

28
C13H10N4S
H 1.42 -1.84 -0.91
N -3.36 -1.64 2.36
C -2.40 -0.84 2.81
H 0.17 -2.36 1.35
C 1.47 0.01 -3.78
C -1.07 -1.02 2.50
N -3.05 -2.66 1.58
S -0.15 1.58 2.50
C 0.31 2.57 -1.33
N -1.80 -2.91 1.23
C 0.76 1.35 -1.90
C 1.06 1.21 -3.28
H 1.93 -2.06 -3.33
N 0.63 0.30 0.30
H 0.01 -0.10 4.10
H 0.19 3.44 -1.96
C 1.61 -1.11 -2.92
C -0.83 -2.11 1.68
H 0.95 2.07 -3.92
C 0.04 2.63 0.00
H 1.69 -0.10 -4.83
C 0.03 -0.14 3.01
C 0.90 0.24 -1.04
H -0.31 3.53 0.48
C 0.21 1.45 0.78
H -2.74 -0.01 3.43
C 1.33 -1.00 -1.58
H 1.00 -0.50 2.68
SMILES: c1ccc2nc(SCc3cnnnc3)ccc2c1